Calculated bond strengths (gas phase, 298.15 K, some bonds left out, from a machine-learned potential, ±0.5 kcal/mol)

**CCN1CCN(OC(C)=O)CC1**

| bond | radicals formed | bond dissociation enthalpy (kcal/mol) |
| --- | --- | --- |
| C-H | [CH2]CN1CCN(OC(C)=O)CC1 + [H] | 97.3 |
| C-H | [CH2]C(=O)ON1CCN(CC)CC1 + [H] | 94.6 |
| C-H | CCN1C[CH]N(OC(C)=O)CC1 + [H] | 94.2 |
| C-H | C[CH]N1CCN(OC(C)=O)CC1 + [H] | 88.8 |
| C-C | CCN1CCN(O[C]=O)CC1 + [CH3] | 88.3 |
| C-C | [CH3] + [CH2]N1CCN(OC(C)=O)CC1 | 78.3 |
| C-N | [CH2]C + CC(=O)ON1CC[N]CC1 | 77.3 |
| C-O | CCN1CCN([O])CC1 + C[C]=O | 62.9 |
| N-O | CCN1CC[N]CC1 + CC([O])=O | 51.3 |

**CCN1CCN(SC)CC1**

| bond | radicals formed | bond dissociation enthalpy (kcal/mol) |
| --- | --- | --- |
| C-H | [CH2]CN1CCN(SC)CC1 + [H] | 101.1 |
| C-H | [CH2]SN1CCN(CC)CC1 + [H] | 94.1 |
| C-H | CCN1C[CH]N(SC)CC1 + [H] | 93.8 |
| C-H | CCN1[CH]CN(SC)CC1 + [H] | 93.5 |
| C-H | C[CH]N1CCN(SC)CC1 + [H] | 92.5 |
| C-C | [CH3] + [CH2]N1CCN(SC)CC1 | 81.9 |
| C-N | [CH2]C + CSN1CC[N]CC1 | 81.0 |
| N-S | CCN1CC[N]CC1 + C[S] | 62.5 |
| C-S | CCN1CCN([S])CC1 + [CH3] | 58.1 |